## Computed bond dissociation enthalpy by substituent (gas phase, 298.15 K, ±0.5 kcal/mol)

| substituent | molecule | product | bond dissociation enthalpy (kcal/mol) |
| --- | --- | --- | --- |
| acetyl | CC(=O)C1CCCCC1 | CC(=O)C1C[CH]CCC1 + [H] | 98.7 |
| dimethylamino | CN(C)C1CCCCC1 | CN(C)C1C[CH]CCC1 + [H] | 98.9 |
| methyl | CC1CCCCC1 | CC1C[CH]CCC1 + [H] | 98.9 |
| ethynyl | C#CC1CCCCC1 | C#CC1C[CH]CCC1 + [H] | 99.0 |
| chloro | ClC1CCCCC1 | ClC1C[CH]CCC1 + [H] | 99.1 |
| bromo | BrC1CCCCC1 | BrC1C[CH]CCC1 + [H] | 99.1 |
| cyano | N#CC1CCCCC1 | N#CC1C[CH]CCC1 + [H] | 99.3 |
| trifluoromethyl | FC(F)(F)C1CCCCC1 | FC(F)(F)C1C[CH]CCC1 + [H] | 99.3 |

| substituent | molecule | product | bond dissociation enthalpy (kcal/mol) |
| --- | --- | --- | --- |
| bromo | O=CC1CCN(Br)CC1 | O=CC1[CH]CN(Br)CC1 + [H] | 99.2 |
| acetyl | CC(=O)N1CCC(C=O)CC1 | CC(=O)N1C[CH]C(C=O)CC1 + [H] | 100.4 |
| hydroxymethyl | O=CC1CCN(CO)CC1 | O=CC1[CH]CN(CO)CC1 + [H] | 100.5 |
| chloro | O=CC1CCN(Cl)CC1 | O=CC1[CH]CN(Cl)CC1 + [H] | 100.7 |
| cyano | N#CN1CCC(C=O)CC1 | N#CN1C[CH]C(C=O)CC1 + [H] | 100.7 |
| carboxy | O=CC1CCN(C(=O)O)CC1 | O=CC1[CH]CN(C(=O)O)CC1 + [H] | 101.0 |
| trifluoromethyl | O=CC1CCN(C(F)(F)F)CC1 | O=CC1[CH]CN(C(F)(F)F)CC1 + [H] | 101.0 |
| carbamoyl | NC(=O)N1CCC(C=O)CC1 | NC(=O)N1C[CH]C(C=O)CC1 + [H] | 101.3 |